## Computed conformers (gas phase, atoms numbered as in the SMILES, hydrogens last, ±0.4 kJ/mol)

### OB(O)[C@H]1CNC[C@H]2COS[C@@H]21

| conformer | shape | ΔE (kJ/mol) |
| --- | --- | --- |
| 1 | H13-O1-B2-O3 -1°; O1-B2-O3-H14 -180°; O1-B2-C4-C5 44°; B2 on C4 equatorial; C9 on C8 equatorial; S11 on C12 equatorial | 0.0 |
| 2 | H13-O1-B2-O3 180°; O1-B2-O3-H14 -1°; O1-B2-C4-C5 -133°; B2 on C4 equatorial; C9 on C8 equatorial; S11 on C12 equatorial | 1.2 |
| 3 | H13-O1-B2-O3 2°; O1-B2-O3-H14 -179°; O1-B2-C4-C5 -125°; B2 on C4 equatorial; C9 on C8 equatorial; S11 on C12 equatorial | 8.7 |
| 4 | H13-O1-B2-O3 179°; O1-B2-O3-H14 179°; O1-B2-C4-C5 174°; B2 on C4 equatorial; C9 on C8 equatorial; S11 on C12 equatorial | 15.5 |
| 5 | H13-O1-B2-O3 0°; O1-B2-O3-H14 -3°; O1-B2-C4-C5 -17°; B2 on C4 equatorial; C9 on C8 equatorial; S11 on C12 equatorial | 20.7 |

### OB(O)[C@H]1CNC[C@@H]2COS[C@@H]21

| conformer | shape | ΔE (kJ/mol) |
| --- | --- | --- |
| 1 | H13-O1-B2-O3 0°; O1-B2-O3-H14 3°; O1-B2-C4-C5 57° | 0.0 |
| 2 | H13-O1-B2-O3 2°; O1-B2-O3-H14 -1°; O1-B2-C4-C5 -106° | 0.2 |
| 3 | H13-O1-B2-O3 3°; O1-B2-O3-H14 -1°; O1-B2-C4-C5 -123° | 1.0 |
| 4 | H13-O1-B2-O3 1°; O1-B2-O3-H14 -1°; O1-B2-C4-C5 -139° | 3.3 |

### OB(O)[C@H]1CNCN[C@H](F)C1

| conformer | shape | ΔE (kJ/mol) |
| --- | --- | --- |
| 1 | H12-O1-B2-O3 -2°; O1-B2-O3-H13 1°; O1-B2-C4-C5 -162° | 0.0 |
| 2 | H12-O1-B2-O3 0°; O1-B2-O3-H13 -180°; O1-B2-C4-C5 -59° | 9.0 |
| 3 | H12-O1-B2-O3 179°; O1-B2-O3-H13 0°; O1-B2-C4-C5 157° | 9.9 |